## Proton affinities (calculated, gas phase, 298.15 K, machine-learned potential, ±0.5 kcal/mol)

### C#CCC(=O)N(C)CN(C)C

| ion formed | atom | proton affinity (kcal/mol) |
| --- | --- | --- |
| C#CCC(=O)N(C)C[NH+](C)C | N | 233.8 |

### C#CCC(=O)N(C)COC

| ion formed | atom | proton affinity (kcal/mol) |
| --- | --- | --- |
| C#CCC(=[OH+])N(C)COC | O | 217.6 |

### C#CCC(=O)N(C)COC(C)=O

| ion formed | atom | proton affinity (kcal/mol) |
| --- | --- | --- |
| C#CCC(=[OH+])N(C)COC(C)=O | O | 219.7 |

### C#CCC(=O)N(C)CS

| ion formed | atom | proton affinity (kcal/mol) |
| --- | --- | --- |
| C#CCC(=[OH+])N(C)CS | O | 214.9 |

### C#CCC(=O)N(C)CS(C)(=O)=O

| ion formed | atom | proton affinity (kcal/mol) |
| --- | --- | --- |
| C#CCC(=[OH+])N(C)CS(C)(=O)=O | O | 211.5 |

### C#CCC(=O)N(C)C[N+](=O)[O-]

| ion formed | atom | proton affinity (kcal/mol) |
| --- | --- | --- |
| C#CCC(=[OH+])N(C)C[N+](=O)[O-] | O | 206.2 |

### C#CCCC(=O)N(C)CCOC

| ion formed | atom | proton affinity (kcal/mol) |
| --- | --- | --- |
| C#CCCC(=[OH+])N(C)CCOC | O | 228.5 |

### C#CCCC(=O)N(C)C[N+](=O)[O-]

| ion formed | atom | proton affinity (kcal/mol) |
| --- | --- | --- |
| C#CCCC(=[OH+])N(C)C[N+](=O)[O-] | O | 209.5 |